Computed reaction energies (gas phase, 298.15 K, from a machine-learned potential, ±0.03 eV)

{"reaction": "CC1CC(Br)(CO)NO1 + chlorine (ClCl) ⇌ OCC1(Br)CC(CCl)ON1 + hydrogen chloride (Cl)", "reaction_enthalpy_ev": -1.166, "delta_g_ev": -1.143, "log10_k": 19.3}
{"reaction": "CC1CC(Br)(CO)NO1 ⇌ CC1CC(Br)(C=O)NO1 + hydrogen ([H][H])", "reaction_enthalpy_ev": 0.967, "delta_g_ev": 0.571, "log10_k": -9.6}
{"reaction": "CC1CC(Br)(CO)NO1 ⇌ CC1C=C(CO)NO1 + hydrogen bromide (Br)", "reaction_enthalpy_ev": 0.891, "delta_g_ev": 0.385, "log10_k": -6.5}
{"reaction": "CC1CC(Br)(CO)NO1 + ammonia (N) ⇌ CC1CC(N)(CO)NO1 + hydrogen bromide (Br)", "reaction_enthalpy_ev": 0.017, "delta_g_ev": 0.046, "log10_k": -0.8}
{"reaction": "CC1CC(Br)(CO)NO1 + chlorine (ClCl) ⇌ CC1ONC(Br)(CO)C1Cl + hydrogen chloride (Cl)", "reaction_enthalpy_ev": -1.149, "delta_g_ev": -1.132, "log10_k": 19.1}
{"reaction": "CC1CC(Br)(CO)NO1 ⇌ CC1CC(=CO)NO1 + hydrogen bromide (Br)", "reaction_enthalpy_ev": 0.724, "delta_g_ev": 0.240, "log10_k": -4.1}
{"reaction": "CC1CC(Br)(CO)NO1 + hydrogen chloride (Cl) ⇌ CC1CC(Cl)(CO)NO1 + hydrogen bromide (Br)", "reaction_enthalpy_ev": 0.069, "delta_g_ev": 0.068, "log10_k": -1.1}
{"reaction": "CC1CC(Br)(CO)NO1 + methane (C) ⇌ CC1CC(C)(Br)NO1 + methanol (CO)", "reaction_enthalpy_ev": 0.296, "delta_g_ev": 0.196, "log10_k": -3.3}
{"reaction": "CC1CC(C(=O)OCBr)CCN1 + chlorine (ClCl) ⇌ CC1CC(C(=O)OC(Cl)Br)CCN1 + hydrogen chloride (Cl)", "reaction_enthalpy_ev": -1.082, "delta_g_ev": -1.053, "log10_k": 17.8}
{"reaction": "CC1CC(C(=O)OCBr)CCN1 + water (O) ⇌ CC1CC(C(=O)O)CCN1 + OCBr", "reaction_enthalpy_ev": 0.091, "delta_g_ev": 0.008, "log10_k": -0.1}
{"reaction": "CC1CC(C(=O)OCBr)CCN1 + ammonia (N) ⇌ CC1CC(C(=O)OCN)CCN1 + hydrogen bromide (Br)", "reaction_enthalpy_ev": -0.075, "delta_g_ev": -0.071, "log10_k": 1.2}
{"reaction": "CC1CC(C(=O)OCBr)CCN1 + hydrogen chloride (Cl) ⇌ CC1CC(C(=O)OCCl)CCN1 + hydrogen bromide (Br)", "reaction_enthalpy_ev": 0.100, "delta_g_ev": 0.087, "log10_k": -1.5}
{"reaction": "CC1CC(C(=O)OCBr)CCN1 + methane (C) ⇌ CC1CCNC(C)C1 + O=COCBr", "reaction_enthalpy_ev": 0.514, "delta_g_ev": 0.399, "log10_k": -6.7}
{"reaction": "CC1CC(C(=O)OCBr)CCN1 + chlorine (ClCl) ⇌ CC1NCCC(C(=O)OCBr)C1Cl + hydrogen chloride (Cl)", "reaction_enthalpy_ev": -1.321, "delta_g_ev": -1.293, "log10_k": 21.9}
{"reaction": "CC1CC(C(C)(C)C)CC1(OCc1nnno1)P(C)C + methane (C) ⇌ COC1(P(C)C)CC(C(C)(C)C)CC1C + Cc1nnno1", "reaction_enthalpy_ev": 0.092, "delta_g_ev": -0.062, "log10_k": 1.1}
{"reaction": "CC1CC(C(C)(C)C)CC1(OCc1nnno1)P(C)C + chlorine (ClCl) ⇌ CC1CC(C(C)(C)C)CC1(OCc1nnno1)P(C)CCl + hydrogen chloride (Cl)", "reaction_enthalpy_ev": -1.054, "delta_g_ev": -1.037, "log10_k": 17.5}
{"reaction": "CC1CC(C(C)(C)C)CC1(OCc1nnno1)P(C)C + chlorine (ClCl) ⇌ CC1CC(C(C)(C)C)CC1(OC(Cl)c1nnno1)P(C)C + hydrogen chloride (Cl)", "reaction_enthalpy_ev": -1.262, "delta_g_ev": -1.244, "log10_k": 21.0}
{"reaction": "CC1CC(C(C)C)CC(N(C)C)C1 + chlorine (ClCl) ⇌ CC1CC(N(C)C)CC(Cl)(C(C)C)C1 + hydrogen chloride (Cl)", "reaction_enthalpy_ev": -1.463, "delta_g_ev": -1.420, "log10_k": 24.0}
{"reaction": "CC1CC(C(C)C)CC(N(C)C)C1 + methane (C) ⇌ CC1CC(C)CC(N(C)C)C1 + propane (CCC)", "reaction_enthalpy_ev": 0.111, "delta_g_ev": 0.027, "log10_k": -0.5}
{"reaction": "CC1CC(C(C)C)CC(N(C)C)C1 + chlorine (ClCl) ⇌ CC(C)C1CC(CCl)CC(N(C)C)C1 + hydrogen chloride (Cl)", "reaction_enthalpy_ev": -1.253, "delta_g_ev": -1.235, "log10_k": 20.9}
{"reaction": "CC1CC(C(C)C)c2nnccc21 + chlorine (ClCl) ⇌ CC1CC(Cl)(C(C)C)c2nnccc21 + hydrogen chloride (Cl)", "reaction_enthalpy_ev": -1.362, "delta_g_ev": -1.319, "log10_k": 22.3}
{"reaction": "CC1CC(C(C)C)c2nnccc21 + chlorine (ClCl) ⇌ CC1CC(C(C)C)c2nncc(Cl)c21 + hydrogen chloride (Cl)", "reaction_enthalpy_ev": -1.268, "delta_g_ev": -1.239, "log10_k": 20.9}
{"reaction": "CC1CC(C(C)C)c2nnccc21 + nitric acid (O[N+](=O)[O-]) ⇌ CC1CC(C(C)C)c2nnc([N+](=O)[O-])cc21 + water (O)", "reaction_enthalpy_ev": -1.162, "delta_g_ev": -1.100, "log10_k": 18.6}
{"reaction": "CC1CC(C(C)C)c2nnccc21 + chlorine (ClCl) ⇌ CC(C)C1CC(CCl)c2ccnnc21 + hydrogen chloride (Cl)", "reaction_enthalpy_ev": -1.212, "delta_g_ev": -1.182, "log10_k": 20.0}
{"reaction": "CC1CC(C(C)C)c2nnccc21 + chlorine (ClCl) ⇌ CC1CC(C(C)C)c2nnc(Cl)cc21 + hydrogen chloride (Cl)", "reaction_enthalpy_ev": -1.281, "delta_g_ev": -1.256, "log10_k": 21.2}
{"reaction": "CC1CC(C(C)C)c2nnccc21 + methane (C) ⇌ CC1CC(C)c2nnccc21 + propane (CCC)", "reaction_enthalpy_ev": 0.169, "delta_g_ev": 0.087, "log10_k": -1.5}
{"reaction": "CC1CC(C(C)C)c2nnccc21 + nitric acid (O[N+](=O)[O-]) ⇌ CC1CC(C(C)C)c2nncc([N+](=O)[O-])c21 + water (O)", "reaction_enthalpy_ev": -1.148, "delta_g_ev": -1.072, "log10_k": 18.1}
{"reaction": "CC1CC(C(N)=O)Cc2ncnnc21 + chlorine (ClCl) ⇌ NC(=O)C1Cc2ncnnc2C(CCl)C1 + hydrogen chloride (Cl)", "reaction_enthalpy_ev": -1.231, "delta_g_ev": -1.187, "log10_k": 20.1}
{"reaction": "CC1CC(C(N)=O)Cc2ncnnc21 + water (O) ⇌ CC1CC(C(=O)O)Cc2ncnnc21 + ammonia (N)", "reaction_enthalpy_ev": 0.044, "delta_g_ev": 0.078, "log10_k": -1.3}
{"reaction": "CC1CC(C(N)=O)Cc2ncnnc21 + methane (C) ⇌ CC1Cc2ncnnc2C(C)C1 + formamide (NC=O)", "reaction_enthalpy_ev": 0.317, "delta_g_ev": 0.232, "log10_k": -3.9}
{"reaction": "CC1CC(C(N)=O)Cc2ncnnc21 + chlorine (ClCl) ⇌ CC1CC(C(N)=O)C(Cl)c2ncnnc21 + hydrogen chloride (Cl)", "reaction_enthalpy_ev": -1.200, "delta_g_ev": -1.155, "log10_k": 19.5}
{"reaction": "CC1CC(C(N)=O)Cc2ncnnc21 + chlorine (ClCl) ⇌ CC1CC(C(N)=O)Cc2nc(Cl)nnc21 + hydrogen chloride (Cl)", "reaction_enthalpy_ev": -1.250, "delta_g_ev": -1.208, "log10_k": 20.4}
{"reaction": "CC1CC(C(N)=O)Cc2ncnnc21 + nitric acid (O[N+](=O)[O-]) ⇌ CC1CC(C(N)=O)Cc2nc([N+](=O)[O-])nnc21 + water (O)", "reaction_enthalpy_ev": -1.023, "delta_g_ev": -0.947, "log10_k": 16.0}
{"reaction": "CC1CC(C)C(C)O1 + chlorine (ClCl) ⇌ CC1CC(C)C(C)(Cl)O1 + hydrogen chloride (Cl)", "reaction_enthalpy_ev": -1.601, "delta_g_ev": -1.555, "log10_k": 26.3}
{"reaction": "CC1CC(C)C(C)O1 + chlorine (ClCl) ⇌ CC1CC(CCl)OC1C + hydrogen chloride (Cl)", "reaction_enthalpy_ev": -1.249, "delta_g_ev": -1.219, "log10_k": 20.6}
{"reaction": "CC1CC(C)SCO1 + chlorine (ClCl) ⇌ CC1CC(CCl)OCS1 + hydrogen chloride (Cl)", "reaction_enthalpy_ev": -1.187, "delta_g_ev": -1.170, "log10_k": 19.8}
{"reaction": "CC1CC(C)SCO1 + hydrogen peroxide (OO) ⇌ CC1CC(C)S(=O)CO1 + water (O)", "reaction_enthalpy_ev": -2.179, "delta_g_ev": -2.127, "log10_k": 35.9}
{"reaction": "CC1CC(C)SCO1 + chlorine (ClCl) ⇌ CC1CC(C)SC(Cl)O1 + hydrogen chloride (Cl)", "reaction_enthalpy_ev": -1.343, "delta_g_ev": -1.319, "log10_k": 22.3}